## Reaction enthalpies from bond strengths (calculated, gas phase, 298.15 K, bond dissociation enthalpies in kJ/mol, ±2 kJ/mol)

C=C(C)C(N)(C#N)CO + BrBr -> N#CC(N)(Br)CO + C=C(C)Br
Broken: C-C in C=C(C)C(N)(C#N)CO 341, Br-Br in BrBr 192
Formed: C-Br in N#CC(N)(Br)CO 221, C-Br in C=C(C)Br 331
ΔH = 533 - 552 = -19 kJ/mol